**Calculated electron affinities of radicals (gas phase, 298.15 K, ±0.5 kcal/mol)**

| radical | anion | electron affinity (kcal/mol) |
| --- | --- | --- |
| CC[CH]C(=O)Nc1cccc(C(=O)OC)c1 | CC[CH-]C(=O)Nc1cccc(C(=O)OC)c1 | 44.2 |
| CCCC(=O)[N]c1cccc(C(=O)OC)c1 | CCCC(=O)[N-]c1cccc(C(=O)OC)c1 | 67.6 |
| [CH2]C(=O)CNc1cccc(O)c1 | [CH2-]C(=O)CNc1cccc(O)c1 | 54.8 |
| CC(=O)C[N]c1cccc(O)c1 | CC(=O)C[N-]c1cccc(O)c1 | 48.4 |
| CC(=O)CNc1cccc([O])c1 | CC(=O)CNc1cccc([O-])c1 | 52.8 |
| CC(C)(C)[CH]C(=O)Nc1ccccc1 | CC(C)(C)[CH-]C(=O)Nc1ccccc1 | 43.7 |
| CC(C)(C)CC(=O)[N]c1ccccc1 | CC(C)(C)CC(=O)[N-]c1ccccc1 | 63.5 |
| [CH2]C(=O)OC(=O)C=CC(O)c1ccc(Cl)cc1 | [CH2-]C(=O)OC(=O)C=CC(O)c1ccc(Cl)cc1 | 60.1 |
| CC(=O)OC(=O)C=CC([O])c1ccc(Cl)cc1 | CC(=O)OC(=O)C=CC([O-])c1ccc(Cl)cc1 | 71.9 |
| [C]#CCC(=N)c1ccc(C#N)cc1 | [C-]#CCC(=N)c1ccc(C#N)cc1 | 83.6 |
| C=CC[N]C(=O)CN(C)C | C=CC[N-]C(=O)CN(C)C | 66.6 |
| C=CCNC(=O)[CH]N(C)C | C=CCNC(=O)[CH-]N(C)C | 29.6 |
| O=C([CH]F)c1cccc([N+](=O)[O-])c1 | O=C([CH-]F)c1cccc([N+](=O)[O-])c1 | 57.9 |
| CC(C)(C)COC([O])=O | CC(C)(C)COC(=O)[O-] | 85.0 |
| [CH2]C(=O)OO | [CH2-]C(=O)OO | 45.7 |
| CC(=O)O[O] | CC(=O)O[O-] | 55.0 |
| FCC1[N]C1C(F)(F)F | FCC1[N-]C1C(F)(F)F | 46.9 |